# Effects of one substituent, computed (gas phase, 298.15 K, ±0.5 kcal/mol)

## Bond dissociation enthalpy

| substituent | molecule | product | bond dissociation enthalpy (kcal/mol) |
| --- | --- | --- | --- |
| carbamoyl | NC(=O)N1CCOC(N)C1 | NC(=O)N1[CH]C(N)OCC1 + [H] | 92.6 |
| amino | NC1CN(N)CCO1 | NC1[CH]N(N)CCO1 + [H] | 93.9 |
| methoxycarbonyl | COC(=O)N1CCOC(N)C1 | COC(=O)N1[CH]C(N)OCC1 + [H] | 94.1 |
| carboxy | NC1CN(C(=O)O)CCO1 | NC1[CH]N(C(=O)O)CCO1 + [H] | 94.3 |
| mercapto | NC1CN(S)CCO1 | NC1[CH]N(S)CCO1 + [H] | 96.5 |

## Deprotonation enthalpy

| substituent | molecule | product | deprotonation enthalpy (kcal/mol) |
| --- | --- | --- | --- |
| bromo | O=C(NBr)NCO | O=C([N-]CO)NBr | 345.2 |
| trimethylsilyl | C[Si](C)(C)NC(=O)NCO | C[Si](C)(C)NC(=O)[N-]CO | 351.3 |
| H | NC(=O)NCO | NC(=O)[N-]CO | 354.8 |
| ethyl | CCNC(=O)NCO | CCNC(=O)[N-]CO | 355.5 |
| methyl | CNC(=O)NCO | CNC(=O)[N-]CO | 355.8 |

## Oxime formation with NO

| substituent | molecule | product | reaction enthalpy (kcal/mol) |
| --- | --- | --- | --- |
| chloro | O=C(CF)c1cccc(Cl)c1 | ON=C(CF)c1cccc(Cl)c1 + O | -11.0 |
| ethynyl | C#Cc1cccc(C(=O)CF)c1 | C#Cc1cccc(C(CF)=NO)c1 + O | -10.8 |
| vinyl | C=Cc1cccc(C(=O)CF)c1 | C=Cc1cccc(C(CF)=NO)c1 + O | -10.5 |
| ethyl | CCc1cccc(C(=O)CF)c1 | CCc1cccc(C(CF)=NO)c1 + O | -10.4 |
| cyclopropyl | O=C(CF)c1cccc(C2CC2)c1 | ON=C(CF)c1cccc(C2CC2)c1 + O | -10.3 |